Enthalpies of isomers (computed, gas phase, 298.15 K, machine-learned potential, ±0.011 eV)

C18H34N4O:

isomer	ΔH relative to the lowest isomer listed (eV)
C=C[C@@]1(NN)CCN[C@@]23CCNC[C@]2(CC)C[C@@H](CCO)C[C@@H]13	0.000
C=C[C@@]1(NN)CCN[C@@]23CCNC[C@@]2(CC)C[C@@H](CCO)C[C@@H]13	0.001
C=C[C@@]1(NN)CCN[C@@]23CCNC[C@]2(CC)C[C@H](CCO)C[C@H]13	0.084
C=C[C@@]1(NN)CCN[C@@]23CCNC[C@@]2(CC)C[C@H](CCO)C[C@H]13	0.913

C5H5F3O2S:

isomer	ΔH relative to the lowest isomer listed (eV)
O=C[C@@H](/C=C\S)OC(F)(F)F	0.000
O=C[C@@H](/C=C/S)OC(F)(F)F	0.030

C10H10N6O3:

isomer	ΔH relative to the lowest isomer listed (eV)
C=C(/N=C(/OC)c1oncc1C(C)=O)c1nnn[nH]1	0.000
C=C(/N=C(\OC)c1oncc1C(C)=O)c1nnn[nH]1	0.177

C12H12N2:

isomer	ΔH relative to the lowest isomer listed (eV)
C=CC/C(=N\C)c1ccc(C#N)cc1	0.000
C=CC/C(=N/C)c1ccc(C#N)cc1	0.088

C5H11NO3S:

isomer	ΔH relative to the lowest isomer listed (eV)
C[S@@](=O)[C@](N)(O)C[C@@H]1CO1	0.000
C[S@@](=O)[C@](N)(O)C[C@H]1CO1	0.043
C[S@@](=O)[C@@](N)(O)C[C@H]1CO1	0.046
C[S@@](=O)[C@@](N)(O)C[C@@H]1CO1	0.065

C17H27N3OS:

isomer	ΔH relative to the lowest isomer listed (eV)
N#CN(C(=O)[C@@H]1CCCNC1)[C@H]1CCS[C@@H]2CCCCC[C@H]21	0.000
N#CN(C(=O)[C@@H]1CCCNC1)[C@@H]1CCS[C@H]2CCCCC[C@@H]21	0.067
N#CN(C(=O)[C@@H]1CCCNC1)[C@H]1CCS[C@@H]2CCCCC[C@@H]21	0.120
N#CN(C(=O)[C@@H]1CCCNC1)[C@@H]1CCS[C@H]2CCCCC[C@H]21	0.191

C6H7NO3S:

isomer	ΔH relative to the lowest isomer listed (eV)
C#CCC(=O)/N=C\S(C)(=O)=O	0.000
C#CCC(=O)/N=C/S(C)(=O)=O	0.003

C5H3NS:

isomer	ΔH relative to the lowest isomer listed (eV)
C#Cc1cscn1	0.000
C#Cc1nccs1	0.022
C#Cc1cnsc1	0.039
C#Cc1ccsn1	0.070